# Computed bonds broken and formed (gas phase, 298.15 K, bond dissociation enthalpies in kJ/mol, ±2 kJ/mol)

CC(=O)NC=COCc1ccncc1 + ClCl -> O=C(CCl)NC=COCc1ccncc1 + Cl
Broken: C-H in CC(=O)NC=COCc1ccncc1 409.2, Cl-Cl in ClCl 242.0
Formed: C-Cl in O=C(CCl)NC=COCc1ccncc1 320.7, H-Cl in Cl 431.1
ΔH = 651.2 - 751.8 = -100.6 kJ/mol

CC(=O)OCOC=CP(C)C + S -> CS + CP(C)C=COCOC=O
Broken: C-C in CC(=O)OCOC=CP(C)C 397.2, S-H in S 380.5
Formed: C-S in CS 311.1, C-H in CP(C)C=COCOC=O 412.0
ΔH = 777.7 - 723.1 = 54.6 kJ/mol